Enthalpies of isomers, computed (gas phase, 298.15 K)

**C9H17FSi (±0.009 eV)**

{"isomer": "C[Si](C)(C)/C=C/[C@@H]1C[C@H]1CF", "relative_enthalpy_ev": 0.000}
{"isomer": "C[Si](C)(C)/C=C/[C@@H]1C[C@@H]1CF", "relative_enthalpy_ev": 0.005}
{"isomer": "C[Si](C)(C)/C=C\\[C@@H]1C[C@H]1CF", "relative_enthalpy_ev": 0.016}
{"isomer": "C[Si](C)(C)/C=C\\[C@@H]1C[C@@H]1CF", "relative_enthalpy_ev": 0.087}

**C4H8OSi (±0.013 eV)**

{"isomer": "C#CC[SiH2]OC", "relative_enthalpy_ev": 0.000}
{"isomer": "O=C/C=C/C[SiH3]", "relative_enthalpy_ev": 0.038}
{"isomer": "O=CC/C=C/[SiH3]", "relative_enthalpy_ev": 0.254}
{"isomer": "OCC=C=C[SiH3]", "relative_enthalpy_ev": 1.101}

**C14H12 (±0.01 eV)**

{"isomer": "C#C[C@H]1C=C[C@@H](c2ccccc2)C=C1", "relative_enthalpy_ev": 0.000}
{"isomer": "C#C[C@H]1C=C[C@H](c2ccccc2)C=C1", "relative_enthalpy_ev": 0.013}

**C8H11NO (±0.02 eV)**

{"isomer": "CC(C)c1ccc(C=O)[nH]1", "relative_enthalpy_ev": 0.000}
{"isomer": "CCOc1cccc(N)c1", "relative_enthalpy_ev": 0.159}
{"isomer": "N#C[C@@H]1CCCC[C@H]1C=O", "relative_enthalpy_ev": 0.207}
{"isomer": "C#CCN(C)C(=O)CC=C", "relative_enthalpy_ev": 2.381}
{"isomer": "C#CCC[C@@](N)(O)CC#C", "relative_enthalpy_ev": 3.241}
{"isomer": "C#CCC[C@@H](CC=C)N=O", "relative_enthalpy_ev": 4.588}

**C5H5NOS (±0.008 eV)**

{"isomer": "N#CCC(=O)/C=C\\S", "relative_enthalpy_ev": 0.000}
{"isomer": "N#CCC(=O)/C=C/S", "relative_enthalpy_ev": 0.071}

**C4H5ClO3 (±0.008 eV)**

{"isomer": "O=C(O)/C=C(\\O)CCl", "relative_enthalpy_ev": 0.000}
{"isomer": "O=C(O)/C=C(/O)CCl", "relative_enthalpy_ev": 0.291}